# Bond dissociation enthalpies, calculated (gas phase, 298.15 K, some bonds left out, from a machine-learned potential, ±0.5 kcal/mol)

## CC(=CCO)N(C)C

bond  radicals formed                             bond dissociation enthalpy (kcal/mol)
C-N   C[N]C(C)=CCO + methyl radical ([CH3])       63.9
C-H   CC(=C[CH]O)N(C)C + hydrogen atom ([H])      76.3
C-O   [CH2]C=C(C)N(C)C + hydroxyl radical ([OH])  77.2
C-H   [CH2]C(=CCO)N(C)C + hydrogen atom ([H])     88.3
C-H   [CH2]N(C)C(C)=CCO + hydrogen atom ([H])     90.1
C-N   C[C]=CCO + C[N]C                            90.4
C-C   methyl radical ([CH3]) + CN(C)[C]=CCO       93.8
C-C   [CH]=C(C)N(C)C + [CH2]O                     96.9
O-H   CC(=CC[O])N(C)C + hydrogen atom ([H])       103.7
C-H   CC(=[C]CO)N(C)C + hydrogen atom ([H])       108.9

## CC(=CCl)C(F)F

bond  radicals formed                          bond dissociation enthalpy (kcal/mol)
C-H   [CH2]C(=CCl)C(F)F + hydrogen atom ([H])  89.1
C-H   CC(=CCl)[C](F)F + hydrogen atom ([H])    91.9
C-Cl  [CH]=C(C)C(F)F + chlorine atom ([Cl])    95.8
C-C   C[C]=CCl + F[CH]F                        102.4
C-F   CC([CH]F)=CCl + fluorine atom ([F])      105.4
C-C   methyl radical ([CH3]) + FC(F)[C]=CCl    106.1
C-H   CC(=[C]Cl)C(F)F + hydrogen atom ([H])    109.5

## CC(=CF)OC(F)(F)F

bond  radicals formed                             bond dissociation enthalpy (kcal/mol)
C-H   [CH2]C(=CF)OC(F)(F)F + hydrogen atom ([H])  88.2
C-O   C[C]=CF + [O]C(F)(F)F                       107.2
C-C   methyl radical ([CH3]) + FC=[C]OC(F)(F)F    107.2
C-H   CC(=[C]F)OC(F)(F)F + hydrogen atom ([H])    115.7
C-F   [CH]=C(C)OC(F)(F)F + fluorine atom ([F])    122.1
C-F   CC(=CF)O[C](F)F + fluorine atom ([F])       127.7

## CC(=CN)[Si](C)(C)C

bond  radicals formed                               bond dissociation enthalpy (kcal/mol)
C-H   [CH2]C(=CN)[Si](C)(C)C + hydrogen atom ([H])  85.9
N-H   CC(=C[NH])[Si](C)(C)C + hydrogen atom ([H])   86.8
C-Si  CC(=CN)[Si](C)C + methyl radical ([CH3])      92.9
C-C   methyl radical ([CH3]) + C[Si](C)(C)[C]=CN    93.9
C-H   [CH2][Si](C)(C)C(C)=CN + hydrogen atom ([H])  101.2
C-Si  C[C]=CN + C[Si](C)C                           102.5
C-H   CC(=[C]N)[Si](C)(C)C + hydrogen atom ([H])    106.7

## CC(=CO)CC(=O)O

bond  radicals formed                             bond dissociation enthalpy (kcal/mol)
C-H   CC([CH]C(=O)O)=CO + hydrogen atom ([H])     75.7
C-C   [CH2]C(C)=CO + O=[C]O                       79.1
O-H   CC(=C[O])CC(=O)O + hydrogen atom ([H])      81.4
C-H   [CH2]C(=CO)CC(=O)O + hydrogen atom ([H])    86.4
C-C   C[C]=CO + [CH2]C(=O)O                       98.1
C-C   methyl radical ([CH3]) + O=C(O)C[C]=CO      101.7
C-H   CC(=[C]O)CC(=O)O + hydrogen atom ([H])      109.7
C-O   CC(=CO)C[C]=O + hydroxyl radical ([OH])     110.7
C-O   [CH]=C(C)CC(=O)O + hydroxyl radical ([OH])  111.5

## CC(=CO)N(C)C

bond  radicals formed                           bond dissociation enthalpy (kcal/mol)
C-N   C[N]C(C)=CO + methyl radical ([CH3])      58.5
O-H   CC(=C[O])N(C)C + hydrogen atom ([H])      73.2
C-H   [CH2]C(=CO)N(C)C + hydrogen atom ([H])    86.4
C-N   C[C]=CO + C[N]C                           93.2
C-H   [CH2]N(C)C(C)=CO + hydrogen atom ([H])    93.3
C-C   methyl radical ([CH3]) + CN(C)[C]=CO      96.4
C-O   [CH]=C(C)N(C)C + hydroxyl radical ([OH])  109.0
C-H   CC(=[C]O)N(C)C + hydrogen atom ([H])      111.9

## CC(=CP(C)C)S(C)=O

bond  radicals formed                              bond dissociation enthalpy (kcal/mol)
C-S   CC(=CP(C)C)[S]=O + methyl radical ([CH3])    51.4
C-S   C[C]=CP(C)C + C[S]=O                         61.2
C-P   C[P]C=C(C)S(C)=O + methyl radical ([CH3])    69.1
C-P   [CH]=C(C)S(C)=O + C[P]C                      84.8
C-H   [CH2]C(=CP(C)C)S(C)=O + hydrogen atom ([H])  87.9
C-H   [CH2]P(C)C=C(C)S(C)=O + hydrogen atom ([H])  97.9
C-C   methyl radical ([CH3]) + CP(C)C=[C]S(C)=O    99.1
C-H   CC(=[C]P(C)C)S(C)=O + hydrogen atom ([H])    100.8
C-H   [CH2]S(=O)C(C)=CP(C)C + hydrogen atom ([H])  101.7

## CC(=CS(C)=O)C(N)=O

bond  radicals formed                               bond dissociation enthalpy (kcal/mol)
C-S   CC(=C[S]=O)C(N)=O + methyl radical ([CH3])    51.0
C-S   [CH]=C(C)C(N)=O + C[S]=O                      62.6
C-H   [CH2]C(=CS(C)=O)C(N)=O + hydrogen atom ([H])  88.3
C-C   C[C]=CS(C)=O + N[C]=O                         93.0
C-C   methyl radical ([CH3]) + CS(=O)C=[C]C(N)=O    98.8
C-N   CC([C]=O)=CS(C)=O + amino radical ([NH2])     99.8
C-H   [CH2]S(=O)C=C(C)C(N)=O + hydrogen atom ([H])  102.1
C-H   CC(=[C]S(C)=O)C(N)=O + hydrogen atom ([H])    104.6
N-H   CC(=CS(C)=O)C([NH])=O + hydrogen atom ([H])   112.5